Computed proton affinities (gas phase, 298.15 K, from a machine-learned potential, ±1.8 kJ/mol):

**FC1CCCC2OCC12**

ion formed: atom | proton affinity (kJ/mol)
FC1CCCC2[OH+]CC12: O | 846.3

**FC1CCCNC1**

FC1CCC[NH2+]C1: N | 938.9

**FC1CCCSC1**

FC1CCC[SH+]C1: S | 841.5

**FC1CCCSCC1**

FC1CCC[SH+]CC1: S | 853.3

**FC1CCSCC1**

FC1CC[SH+]CC1: S | 837.3